# Calculated reaction enthalpies from bond strengths (gas phase, 298.15 K, bond dissociation enthalpies in kcal/mol, machine-learned potential, ±0.5 kcal/mol)

COCSC + hydrogen fluoride, F → COCSCF + hydrogen, [H][H]
Broken: C-H in COCSC 94.6, F-H in hydrogen fluoride, F 136.3
Formed: C-F in COCSCF 105.5, H-H in hydrogen, [H][H] 104.1
ΔH = 230.9 - 209.6 = 21.3 kcal/mol

O=C(O)Nc1ccc([N+](=O)[O-])cc1 + chlorine, ClCl → hydrogen chloride, Cl + O=C(O)Nc1ccc([N+](=O)[O-])c(Cl)c1
Broken: H-C in O=C(O)Nc1ccc([N+](=O)[O-])cc1 115.6, Cl-Cl in chlorine, ClCl 57.8
Formed: H-Cl in hydrogen chloride, Cl 103.0, C-Cl in O=C(O)Nc1ccc([N+](=O)[O-])c(Cl)c1 92.1
ΔH = 173.4 - 195.1 = -21.7 kcal/mol